Distorted molecules: calculated positions (Å), displacements from the relaxed shape (Å), forces (kcal/mol/Å, ±0.2) and work on the way back, half of force times distance (kcal/mol); atoms in the order of the SMILES, hydrogens last

**CP(C)[C@@H]1CC[C@@H]([C@@H]2CO2)C1**

C1: at (-1.267, -0.163, 3.293); moved by (0.000, 0.000, 0.000); force (0.0, 0.2, -0.5); work (0.0)
P2: at (-1.036, -1.151, 1.760); moved by (0.000, 0.000, 0.000); force (1.4, -1.2, -2.3); work (0.0)
C3: at (0.429, -2.136, 2.271); moved by (0.000, 0.000, 0.000); force (0.2, 0.5, 0.6); work (0.0)
C4: at (-0.197, 0.104, 0.708); moved by (0.000, 0.000, 0.000); force (24.1, -4.7, -7.1); work (0.0)
C5: at (-1.108, 1.282, 0.331); moved by (0.000, 0.000, 0.000); force (2.4, -4.3, -4.4); work (0.0)
C6: at (-0.513, 1.778, -0.981); moved by (0.000, 0.000, 0.000); force (0.7, -2.0, -0.3); work (0.0)
C7: at (-0.218, 0.479, -1.735); moved by (0.000, 0.000, 0.000); force (27.7, -5.7, 6.1); work (0.0)
C8: at (0.723, 0.676, -2.889); moved by (0.000, 0.000, 0.000); force (-3.1, 4.5, -4.3); work (0.0)
C9: at (1.699, -0.323, -3.315); moved by (0.000, 0.000, 0.000); force (-0.1, -0.1, 0.7); work (0.0)
O10: at (2.110, 0.833, -2.575); moved by (0.000, 0.000, 0.000); force (-0.2, 0.0, 0.1); work (0.0)
C11: at (0.406, -0.498, -0.646); moved by (0.131, -0.007, -0.002); force (-222.9, 4.8, 2.3); work (14.6)
H12: at (-2.042, 0.585, 3.135); moved by (0.000, 0.000, 0.000); force (-0.1, 0.2, 0.1); work (0.0)
H13: at (-1.594, -0.818, 4.100); moved by (0.000, 0.000, 0.000); force (0.1, -0.1, -0.2); work (0.0)
H14: at (-0.345, 0.338, 3.594); moved by (0.000, 0.000, 0.000); force (0.1, -0.2, 0.0); work (0.0)
H15: at (1.218, -1.501, 2.682); moved by (0.000, 0.000, 0.000); force (-0.5, -0.4, -0.3); work (0.0)
H16: at (0.823, -2.678, 1.412); moved by (0.000, 0.000, 0.000); force (0.0, -0.1, -0.1); work (0.0)
H17: at (0.134, -2.866, 3.023); moved by (0.000, 0.000, 0.000); force (0.1, 0.0, 0.0); work (0.0)
H18: at (0.669, 0.492, 1.253); moved by (0.000, 0.000, 0.000); force (-1.8, 2.4, 5.2); work (0.0)
H19: at (-1.146, 2.045, 1.107); moved by (0.000, 0.000, 0.000); force (0.6, -0.6, 0.3); work (0.0)
H20: at (-2.129, 0.927, 0.160); moved by (0.000, 0.000, 0.000); force (-0.1, 0.1, 0.0); work (0.0)
H21: at (0.426, 2.303, -0.789); moved by (0.000, 0.000, 0.000); force (0.1, 0.1, 0.0); work (0.0)
H22: at (-1.171, 2.448, -1.535); moved by (0.000, 0.000, 0.000); force (-0.4, -0.2, -0.2); work (0.0)
H23: at (-1.161, 0.105, -2.147); moved by (0.000, 0.000, 0.000); force (2.0, -5.9, 5.1); work (0.0)
H24: at (0.378, 1.380, -3.642); moved by (0.000, 0.000, 0.000); force (1.0, -0.1, -0.8); work (0.0)
H25: at (1.771, -1.257, -2.771); moved by (0.000, 0.000, 0.000); force (0.0, 0.1, -0.5); work (0.0)
H26: at (2.031, -0.346, -4.344); moved by (0.000, 0.000, 0.000); force (0.1, 0.0, -0.3); work (0.0)
H27: at (-0.124, -1.494, -0.806); moved by (0.000, 0.000, 0.000); force (26.1, 20.0, 2.9); work (0.0)
H28: at (1.363, -0.557, -0.660); moved by (0.000, 0.000, 0.000); force (142.5, -7.5, -1.9); work (0.0)

Sum of the work: 14.6 kcal/mol. Energy above the relaxed shape: 13.3 kcal/mol

**C#C/C=C\C=C**

C1: at (-1.808, 0.235, -2.283); moved by (0.000, 0.030, -0.010); force (-0.5, -3.5, 10.3); work (0.1)
C2: at (-1.648, 0.142, -1.080); moved by (-0.023, -0.008, 0.000); force (7.8, 1.9, -18.2); work (0.1)
C3: at (-1.422, 0.066, 0.321); moved by (0.019, -0.022, -0.009); force (-14.1, 10.1, 18.7); work (0.3)
C4: at (-0.221, 0.008, 0.951); moved by (0.015, 0.024, 0.025); force (-5.3, -11.5, -37.9); work (0.7)
C5: at (1.022, -0.078, 0.203); moved by (-0.007, -0.001, -0.021); force (52.8, -0.3, 93.2); work (1.2)
C6: at (2.239, -0.177, 0.887); moved by (0.035, 0.006, 0.029); force (-63.1, 6.5, -70.4); work (2.1)
H7: at (-1.974, 0.269, -3.340); moved by (-0.006, 0.017, -0.018); force (1.1, 0.7, 7.9); work (0.1)
H8: at (-2.325, 0.156, 0.933); moved by (0.009, 0.028, -0.004); force (7.4, -4.4, -4.2); work (0.0)
H9: at (-0.202, -0.087, 2.016); moved by (0.001, -0.028, 0.008); force (2.0, 3.3, 9.5); work (0.0)
H10: at (1.010, 0.009, -0.830); moved by (0.015, 0.040, 0.027); force (-2.3, 0.6, -40.2); work (0.5)
H11: at (2.317, -0.213, 1.920); moved by (0.064, 0.019, -0.017); force (-2.7, -2.1, 40.6); work (0.5)
H12: at (3.137, -0.197, 0.327); moved by (0.001, 0.028, 0.014); force (17.0, -1.3, -9.2); work (0.1)

Sum of the work: 5.6 kcal/mol. Energy above the relaxed shape: 5.7 kcal/mol